# Bond lengths and angles, calculated (gas phase, atoms numbered as in the SMILES, hydrogens last)

## CC(=O)N/C=C/OCOC(C)=O

bond	length (Å)
C1-C2	1.508
C2=O3	1.215
C2-N4	1.369
N4-C5	1.397
C5=C6	1.330
C6-O7	1.376
O7-C8	1.390
C8-O9	1.424
O9-C10	1.356
C10-C11	1.497
C10=O12	1.203

angle	value (degrees)
C1-C2-O3	122.4
C1-C2-N4	115.2
O3-C2-N4	122.4
C2-N4-C5	122.1
N4-C5-C6	122.5
C5-C6-O7	120.0
C6-O7-C8	114.3
O7-C8-O9	111.3
C8-O9-C10	117.0
O9-C10-C11	110.3
O9-C10-O12	123.9
C11-C10-O12	125.7

## CC(=O)N/C=C\OCOC(C)=O

bond	length (Å)
C1-C2	1.507
C2=O3	1.215
C2-N4	1.372
N4-C5	1.384
C5=C6	1.334
C6-O7	1.387
O7-C8	1.404
C8-O9	1.411
O9-C10	1.350
C10-C11	1.495
C10=O12	1.206

angle	value (degrees)
C1-C2-O3	123.0
C1-C2-N4	114.6
O3-C2-N4	122.5
C2-N4-C5	121.9
N4-C5-C6	122.8
C5-C6-O7	120.6
C6-O7-C8	112.8
O7-C8-O9	107.3
C8-O9-C10	115.8
O9-C10-C11	110.9
O9-C10-O12	123.7
C11-C10-O12	125.4

## O=CCC(=O)C[N+](=O)[O-]

bond	length (Å)
O1=C2	1.205
C2-C3	1.512
C3-C4	1.509
C4=O5	1.204
C4-C6	1.527
C6-N7	1.489
N7=O8	1.224
N7-O9	1.219

angle	value (degrees)
O1-C2-C3	123.5
C2-C3-C4	111.8
C3-C4-O5	122.6
C3-C4-C6	118.6
O5-C4-C6	118.8
C4-C6-N7	111.6
C6-N7-O8	117.1
C6-N7-O9	117.5
O8-N7-O9	125.4

## CC(=O)c1cccc(C(=O)CC=O)c1

bond	length (Å)
C1-C2	1.506
C2=O3	1.214
C2-C4	1.498
C4:C5	1.395
C5:C6	1.389
C6:C7	1.388
C7:C8	1.396
C8-C9	1.489
C9=O10	1.213
C9-C11	1.525
C11-C12	1.511
C12=O13	1.206
C8:C14	1.395
C14:C4	1.393

angle	value (degrees)
C1-C2-O3	121.4
C1-C2-C4	118.4
O3-C2-C4	120.2
C2-C4-C5	118.8
C2-C4-C14	121.7
C5-C4-C14	119.5
C4-C5-C6	120.3
C5-C6-C7	120.1
C6-C7-C8	120.1
C7-C8-C9	118.5
C7-C8-C14	119.7
C9-C8-C14	121.8
C8-C9-O10	121.6
C8-C9-C11	118.4

## NC(=O)[C@H]1CCC[C@@H](SCc2ccncc2)C1

bond	length (Å)
N1-C2	1.362
C2=O3	1.217
C2-C4	1.521
C4-C5	1.522
C5-C6	1.525
C6-C7	1.528
C7-C8	1.525
C8-S9	1.822
S9-C10	1.822
C10-C11	1.496
C11:C12	1.390
C12:C13	1.391
C13:N14	1.335
N14:C15	1.340
C15:C16	1.386
C8-C17	1.526
C17-C4	1.533
C16:C11	1.394

angle	value (degrees)
N1-C2-O3	122.1
N1-C2-C4	115.2
O3-C2-C4	122.7
C2-C4-C5	111.4
C2-C4-C17	109.9
C5-C4-C17	110.2
C4-C5-C6	111.1
C5-C6-C7	112.0
C6-C7-C8	110.1
C7-C8-S9	110.2
C7-C8-C17	110.3
S9-C8-C17	112.0
C8-S9-C10	100.8
S9-C10-C11	112.3

## C=CC[C@H]1O[C@@H]1C#N

bond	length (Å)
C1=C2	1.332
C2-C3	1.497
C3-C4	1.507
C4-O5	1.428
O5-C6	1.427
C6-C7	1.449
C7#N8	1.156
C6-C4	1.468

angle	value (degrees)
C1-C2-C3	123.7
C2-C3-C4	113.7
C3-C4-O5	117.2
C3-C4-C6	121.9
O5-C4-C6	59.0
C4-O5-C6	61.9
O5-C6-C7	115.9
O5-C6-C4	59.1
C7-C6-C4	119.9
C6-C7-N8	178.8